Bond dissociation enthalpies of CCC(CC=O)C(F)(F)F (computed, gas phase, 298.15 K, machine-learned potential, ±0.5 kcal/mol)

{"bond": "C-F", "radicals_formed": "CCC(CC=O)[C](F)F + fluorine atom ([F])", "bond_dissociation_enthalpy_kcal_per_mol": 126.7}
{"bond": "C-H", "radicals_formed": "[CH2]CC(CC=O)C(F)(F)F + hydrogen atom ([H])", "bond_dissociation_enthalpy_kcal_per_mol": 101.3}
{"bond": "C-H", "radicals_formed": "CC[C](CC=O)C(F)(F)F + hydrogen atom ([H])", "bond_dissociation_enthalpy_kcal_per_mol": 99.4}
{"bond": "C-C", "radicals_formed": "CC[CH]CC=O + F[C](F)F", "bond_dissociation_enthalpy_kcal_per_mol": 98.9}
{"bond": "C-H", "radicals_formed": "C[CH]C(CC=O)C(F)(F)F + hydrogen atom ([H])", "bond_dissociation_enthalpy_kcal_per_mol": 98.2}
{"bond": "C-H", "radicals_formed": "CCC([CH]C=O)C(F)(F)F + hydrogen atom ([H])", "bond_dissociation_enthalpy_kcal_per_mol": 91.2}
{"bond": "C-H", "radicals_formed": "CCC(C[C]=O)C(F)(F)F + hydrogen atom ([H])", "bond_dissociation_enthalpy_kcal_per_mol": 89.9}
{"bond": "C-C", "radicals_formed": "methyl radical ([CH3]) + [CH2]C(CC=O)C(F)(F)F", "bond_dissociation_enthalpy_kcal_per_mol": 89.7}
{"bond": "C-C", "radicals_formed": "ethyl radical ([CH2]C) + O=CC[CH]C(F)(F)F", "bond_dissociation_enthalpy_kcal_per_mol": 89.6}
{"bond": "C-C", "radicals_formed": "[CH2]C(CC)C(F)(F)F + formyl radical ([CH]=O)", "bond_dissociation_enthalpy_kcal_per_mol": 83.4}
{"bond": "C-C", "radicals_formed": "CC[CH]C(F)(F)F + [CH2]C=O", "bond_dissociation_enthalpy_kcal_per_mol": 82.6}